Proton affinities of Cn1ccc(N(CC(=O)O)C(CO)[N+](=O)[O-])n1 (calculated, isolated molecules, 298.15 K, ±3 kJ/mol)

ion formed,atom,proton affinity (kJ/mol)
Cn1ccc(N(CC(=O)O)C(CO)[N+](=O)[O-])[nH+]1,N,930.9
Cn1ccc([NH+](CC(=O)O)C(CO)[N+](=O)[O-])n1,N,882.7